## Calculated effects of one substituent (gas phase, 298.15 K, from a machine-learned potential, ±2 kJ/mol)

### Bond dissociation enthalpy

substituent	molecule	product	bond dissociation enthalpy (kJ/mol)
H	C#CCCOC(C)=N	C#CCC[O] + C[C]=N	408.7
acetamido	C#CCCOC(=N)CNC(C)=O	C#CCC[O] + CC(=O)NC[C]=N	409.2
isopropyl	C#CCCOC(=N)CC(C)C	C#CCC[O] + CC(C)C[C]=N	409.6
isopropenyl	C#CCCOC(=N)CC(=C)C	C#CCC[O] + C=C(C)C[C]=N	414.4
2-furyl	C#CCCOC(=N)Cc1ccco1	C#CCC[O] + N=[C]Cc1ccco1	416.4
propynyl	C#CCCOC(=N)CC#CC	C#CCC[O] + CC#CC[C]=N	421.3

substituent	molecule	product	bond dissociation enthalpy (kJ/mol)
allyl	C=CCCC(=O)SCCl	C=CCC[C]=O + [S]CCl	311.4
carboxy	O=C(O)CC(=O)SCCl	O=[C]CC(=O)O + [S]CCl	311.9
H	CC(=O)SCCl	C[C]=O + [S]CCl	313.2
acetyl	CC(=O)CC(=O)SCCl	CC(=O)C[C]=O + [S]CCl	314.1
4-chlorophenyl	O=C(Cc1ccc(Cl)cc1)SCCl	O=[C]Cc1ccc(Cl)cc1 + [S]CCl	315.7
fluoro	O=C(CF)SCCl	O=[C]CF + [S]CCl	315.8
4-fluorophenyl	O=C(Cc1ccc(F)cc1)SCCl	O=[C]Cc1ccc(F)cc1 + [S]CCl	315.8
difluoromethyl	O=C(CC(F)F)SCCl	O=[C]CC(F)F + [S]CCl	316.9
trimethylsilyl	C[Si](C)(C)CC(=O)SCCl	C[Si](C)(C)C[C]=O + [S]CCl	318.6

### Hydrolysis of the C(=O)-N bond with O

substituent	molecule	product	reaction enthalpy (kJ/mol)
cyano	N#CCNC(=O)c1cccc(N)c1	N#CCN + Nc1cccc(C(=O)O)c1	11.6
trifluoromethyl	Nc1cccc(C(=O)NCC(F)(F)F)c1	NCC(F)(F)F + Nc1cccc(C(=O)O)c1	12.7
methoxy	COCNC(=O)c1cccc(N)c1	COCN + Nc1cccc(C(=O)O)c1	15.4
ethynyl	C#CCNC(=O)c1cccc(N)c1	C#CCN + Nc1cccc(C(=O)O)c1	17.7
methylthio	CSCNC(=O)c1cccc(N)c1	CSCN + Nc1cccc(C(=O)O)c1	21.9
hydroxymethyl	Nc1cccc(C(=O)NCCO)c1	NCCO + Nc1cccc(C(=O)O)c1	23.2
H	CNC(=O)c1cccc(N)c1	CN + Nc1cccc(C(=O)O)c1	24.5
formyl	Nc1cccc(C(=O)NCC=O)c1	NCC=O + Nc1cccc(C(=O)O)c1	24.7
methyl	CCNC(=O)c1cccc(N)c1	CCN + Nc1cccc(C(=O)O)c1	25.0
amino	NCNC(=O)c1cccc(N)c1	NCN + Nc1cccc(C(=O)O)c1	25.4
acetyl	CC(=O)CNC(=O)c1cccc(N)c1	CC(=O)CN + Nc1cccc(C(=O)O)c1	27.3
isopropyl	CC(C)CNC(=O)c1cccc(N)c1	CC(C)CN + Nc1cccc(C(=O)O)c1	27.4